# Electron affinities of radicals (calculated, isolated molecules, 298.15 K, ±0.5 kcal/mol)

radical: anion; electron affinity (kcal/mol)
- [CH2]S(=O)c1cc[nH]n1: [CH2-]S(=O)c1cc[nH]n1; 40.3
- [CH2]S(=O)c1ccn[nH]1: [CH2-]S(=O)c1ccn[nH]1; 55.4
- [CH2]S(=O)c1cc([Si](C)(C)C)n[nH]1: [CH2-]S(=O)c1cc([Si](C)(C)C)n[nH]1; 55.8
- [CH2]S(=O)(=O)c1cc(C(N)=O)[nH]n1: [CH2-]S(=O)(=O)c1cc(C(N)=O)[nH]n1; 57.0
- [CH2]S(=O)(=O)c1ccn[nH]1: [CH2-]S(=O)(=O)c1ccn[nH]1; 62.0
- CSC1=CC(Br)=N[N]1: CSc1cc(Br)n[n-]1; 70.2
- [CH2]S(=O)(=O)c1cc(C(F)(F)F)n[nH]1: [CH2-]S(=O)(=O)c1cc(C(F)(F)F)n[nH]1; 70.2
- CSC1=CC(C#N)=N[N]1: CSc1cc(C#N)n[n-]1; 80.0
- CS(=O)C1=N[N]C=C1: CS(=O)c1cc[n-]n1; 80.8
- CS(=O)C1=CC=N[N]1: CS(=O)c1ccn[n-]1; 81.0
- CS(=O)C1=CC([Si](C)(C)C)=N[N]1: CS(=O)c1cc([Si](C)(C)C)n[n-]1; 86.1
- CS(=O)(=O)c1cc(C([NH])=O)[nH]n1: CS(=O)(=O)c1cc(C([NH-])=O)[nH]n1; 88.8
- CS(=O)(=O)C1=CC=N[N]1: CS(=O)(=O)c1ccn[n-]1; 91.0
- CS(=O)(=O)C1=N[N]C(C(N)=O)=C1: CS(=O)(=O)c1cc(C(N)=O)[n-]n1; 101.3
- CS(=O)(=O)C1=CC(C(F)(F)F)=N[N]1: CS(=O)(=O)c1cc(C(F)(F)F)n[n-]1; 110.6